Reaction enthalpies from bond strengths (computed, gas phase, 298.15 K, bond dissociation enthalpies in kJ/mol, ±2 kJ/mol)

C[Si](C)(C)C(O)CC1CC1 + hydrogen bromide, Br → bromocyclopropane, BrC1CC1 + CC(O)[Si](C)(C)C
Broken: C-C in C[Si](C)(C)C(O)CC1CC1 403, Br-H in hydrogen bromide, Br 365
Formed: C-Br in bromocyclopropane, BrC1CC1 324, C-H in CC(O)[Si](C)(C)C 412
ΔH = 768 - 736 = 32 kJ/mol

C[Si](C)(C)C(O)CCC(=O)O + bromine, BrBr → C[Si](C)(C)C(O)CBr + O=C(O)CBr
Broken: C-C in C[Si](C)(C)C(O)CCC(=O)O 352, Br-Br in bromine, BrBr 192
Formed: C-Br in C[Si](C)(C)C(O)CBr 296, C-Br in O=C(O)CBr 260
ΔH = 544 - 556 = -12 kJ/mol

C[Si](C)(C)C(O)COc1ccccc1 + ammonia, N → aniline, Nc1ccccc1 + C[Si](C)(C)C(O)CO
Broken: C-O in C[Si](C)(C)C(O)COc1ccccc1 427, N-H in ammonia, N 449
Formed: C-N in aniline, Nc1ccccc1 435, O-H in C[Si](C)(C)C(O)CO 440
ΔH = 876 - 875 = 1 kJ/mol